Conformers, calculated (isolated molecules, atoms numbered as in the SMILES, hydrogens last, from a machine-learned potential, ±0.4 kJ/mol)

C(=N/O/C=N\[C@@H]1CN[C@@H]2CCC[C@@H]2C1)/[C@]12CC[C@H]1CCCCN2:

| conformer | shape | ΔE (kJ/mol) |
| --- | --- | --- |
| 1 | C1-N2-O3-C4 179°; N2-O3-C4-N5 -180°; C4-N5-C6-C7 -154°; N2-C1-C15-C16 54° | 0.0 |
| 2 | C1-N2-O3-C4 -178°; N2-O3-C4-N5 177°; C4-N5-C6-C7 -151°; N2-C1-C15-C16 130°; N5 on C6 axial; C10 on C9 equatorial; C12 on C13 axial | 2.9 |
| 3 | C1-N2-O3-C4 178°; N2-O3-C4-N5 178°; C4-N5-C6-C7 58°; N2-C1-C15-C16 51° | 13.7 |
| 4 | C1-N2-O3-C4 171°; N2-O3-C4-N5 -34°; C4-N5-C6-C7 -139°; N2-C1-C15-C16 -68°; N5 on C6 equatorial; C10 on C9 axial; C12 on C13 equatorial | 15.7 |

NC[C@@H]1C[C@@H]1/C=C/[N+](=O)[O-]:

| conformer | shape | ΔE (kJ/mol) |
| --- | --- | --- |
| 1 | H11-N1-C2-C3 176°; N1-C2-C3-C4 151°; C4-C5-C6-C7 147°; C6-C7-N8-O9 179° | 0.0 |
| 2 | H11-N1-C2-C3 65°; N1-C2-C3-C4 -89°; C4-C5-C6-C7 149°; C6-C7-N8-O9 -180° | 3.6 |
| 3 | H11-N1-C2-C3 64°; N1-C2-C3-C4 147°; C4-C5-C6-C7 14°; C6-C7-N8-O9 -2° | 8.6 |
| 4 | H11-N1-C2-C3 64°; N1-C2-C3-C4 -85°; C4-C5-C6-C7 16°; C6-C7-N8-O9 1° | 9.7 |
| 5 | H11-N1-C2-C3 174°; N1-C2-C3-C4 156°; C4-C5-C6-C7 -110°; C6-C7-N8-O9 179° | 10.1 |

NC[C@@H]1C[C@@H]1/C=C\[N+](=O)[O-]:

| conformer | shape | ΔE (kJ/mol) |
| --- | --- | --- |
| 1 | H11-N1-C2-C3 63°; N1-C2-C3-C4 148°; C4-C5-C6-C7 154°; C6-C7-N8-O9 7° | 0.0 |
| 2 | H11-N1-C2-C3 54°; N1-C2-C3-C4 139°; C4-C5-C6-C7 135°; C6-C7-N8-O9 173° | 2.7 |
| 3 | H11-N1-C2-C3 63°; N1-C2-C3-C4 -89°; C4-C5-C6-C7 153°; C6-C7-N8-O9 -2° | 3.0 |
| 4 | H11-N1-C2-C3 50°; N1-C2-C3-C4 145°; C4-C5-C6-C7 -157°; C6-C7-N8-O9 164° | 6.6 |

NC[C@@H]1C[C@H]1/C=C/[N+](=O)[O-]:

| conformer | shape | ΔE (kJ/mol) |
| --- | --- | --- |
| 1 | H11-N1-C2-C3 178°; N1-C2-C3-C4 157°; C4-C5-C6-C7 82°; C6-C7-N8-O9 -180° | 0.0 |
| 2 | H11-N1-C2-C3 63°; N1-C2-C3-C4 -86°; C4-C5-C6-C7 76°; C6-C7-N8-O9 -179° | 0.8 |
| 3 | H11-N1-C2-C3 64°; N1-C2-C3-C4 -86°; C4-C5-C6-C7 46°; C6-C7-N8-O9 0° | 0.8 |
| 4 | H11-N1-C2-C3 -64°; N1-C2-C3-C4 -82°; C4-C5-C6-C7 74°; C6-C7-N8-O9 0° | 1.3 |
| 5 | H11-N1-C2-C3 -59°; N1-C2-C3-C4 34°; C4-C5-C6-C7 24°; C6-C7-N8-O9 -179° | 4.8 |